Conformers (calculated, gas phase, atoms numbered as in the SMILES, hydrogens last, ±0.004 eV):

**CC/C=C/C=C\CC(=O)O**

conformer: shape | energy above the lowest (eV)
- 1: C1-C2-C3-C4 -119°; C3-C4-C5-C6 180°; C5-C6-C7-C8 148°; C6-C7-C8-O9 8°; C7-C8-O10-H22 -179° | 0.000
- 2: C1-C2-C3-C4 -120°; C3-C4-C5-C6 179°; C5-C6-C7-C8 -144°; C6-C7-C8-O9 -7°; C7-C8-O10-H22 179° | 0.001
- 3: C1-C2-C3-C4 1°; C3-C4-C5-C6 178°; C5-C6-C7-C8 98°; C6-C7-C8-O9 -112°; C7-C8-O10-H22 -178° | 0.009
- 4: C1-C2-C3-C4 -118°; C3-C4-C5-C6 -178°; C5-C6-C7-C8 -103°; C6-C7-C8-O9 114°; C7-C8-O10-H22 178° | 0.010
- 5: C1-C2-C3-C4 0°; C3-C4-C5-C6 42°; C5-C6-C7-C8 -104°; C6-C7-C8-O9 105°; C7-C8-O10-H22 178° | 0.091

**C=C(C)C(=O)CCC(=O)CCl**

- 1: C1-C2-C4-O5 178°; C2-C4-C6-C7 -178°; C4-C6-C7-C8 -64°; C6-C7-C8-O9 -36°; C7-C8-C10-Cl11 48° | 0.000
- 2: C1-C2-C4-O5 -179°; C2-C4-C6-C7 -180°; C4-C6-C7-C8 65°; C6-C7-C8-O9 40°; C7-C8-C10-Cl11 -173° | 0.048
- 3: C1-C2-C4-O5 -179°; C2-C4-C6-C7 179°; C4-C6-C7-C8 175°; C6-C7-C8-O9 -8°; C7-C8-C10-Cl11 -68° | 0.102

**COC[C@H]1N[C@H]1C(=O)OC**

- 1: C1-O2-C3-C4 -179°; O2-C3-C4-N5 -144°; N5-C6-C7-O8 13°; C6-C7-O9-C10 -177° | 0.000
- 2: C1-O2-C3-C4 74°; O2-C3-C4-N5 -169°; N5-C6-C7-O8 13°; C6-C7-O9-C10 -179° | 0.013
- 3: C1-O2-C3-C4 -69°; O2-C3-C4-N5 91°; N5-C6-C7-O8 13°; C6-C7-O9-C10 -180° | 0.031
- 4: C1-O2-C3-C4 -179°; O2-C3-C4-N5 81°; N5-C6-C7-O8 14°; C6-C7-O9-C10 180° | 0.031
- 5: C1-O2-C3-C4 -67°; O2-C3-C4-N5 -141°; N5-C6-C7-O8 11°; C6-C7-O9-C10 -177° | 0.057

**CSCOCS(C)(=O)=O**

- 1: C1-S2-C3-O4 66°; S2-C3-O4-C5 69°; C3-O4-C5-S6 87°; O4-C5-S6-C7 61° | 0.000
- 2: C1-S2-C3-O4 -73°; S2-C3-O4-C5 167°; C3-O4-C5-S6 -90°; O4-C5-S6-C7 -61° | 0.087
- 3: C1-S2-C3-O4 67°; S2-C3-O4-C5 -173°; C3-O4-C5-S6 -85°; O4-C5-S6-C7 -58° | 0.096
- 4: C1-S2-C3-O4 -67°; S2-C3-O4-C5 -71°; C3-O4-C5-S6 175°; O4-C5-S6-C7 -59° | 0.118
- 5: C1-S2-C3-O4 -67°; S2-C3-O4-C5 -69°; C3-O4-C5-S6 -174°; O4-C5-S6-C7 -58° | 0.119

19
CSCOCS(C)(=O)=O conformer 1, 0.000 eV
C 0.4271 1.6318 -2.9709
S -0.2932 2.2452 -1.4375
C -0.9822 0.7056 -0.8262
O 0.0005 -0.2730 -0.4936
C 0.7641 0.0380 0.6323
S -0.0180 -0.5118 2.1508
C -0.1373 -2.2581 1.9281
O -1.3516 0.0191 2.1885
O 0.9028 -0.2352 3.2138
H 0.9220 2.4720 -3.4503
H -0.3494 1.2501 -3.6303
H 1.1579 0.8547 -2.7652
H -1.5965 0.9500 0.0387
H -1.5921 0.2412 -1.5965
H 0.9309 1.1112 0.7592
H 1.7218 -0.4747 0.5640
H -0.6959 -2.6316 2.7827
H 0.8625 -2.6819 1.9089
H -0.6733 -2.4526 1.0035

19
CSCOCS(C)(=O)=O conformer 2, 0.087 eV
C -0.1769 -0.6851 -2.6022
S 0.9982 -1.9028 -1.9828
C 0.6484 -1.7632 -0.2466
O 1.1715 -0.5327 0.2708
C 0.6865 -0.2254 1.5414
S -0.8208 0.7503 1.4586
C -0.2923 2.2098 0.6191
O -1.7528 0.0663 0.6061
O -1.1804 1.0844 2.8053
H -1.1785 -0.9042 -2.2407
H -0.1580 -0.7522 -3.6869
H 0.1147 0.3174 -2.3013
H -0.4275 -1.8034 -0.0812
H 1.1388 -2.6037 0.2488
H 0.4275 -1.1011 2.1435
H 1.4238 0.3752 2.0721
H 0.4112 2.7480 1.2475
H -1.1898 2.8010 0.4557
H 0.1565 1.9215 -0.3270

19
CSCOCS(C)(=O)=O conformer 3, 0.096 eV
C 2.7265 -2.1102 -0.1324
S 1.2953 -2.2927 0.9460
C 0.7780 -0.5943 1.0132
O 0.3048 -0.1794 -0.2728
C 0.0193 1.1819 -0.3549
S -1.6342 1.5763 0.2280
C -2.6630 0.5923 -0.8131
O -1.8568 2.9629 -0.0604
O -1.7622 1.0849 1.5707
H 2.4217 -1.7496 -1.1104
H 3.1748 -3.0949 -0.2352
H 3.4539 -1.4330 0.3105
H -0.0133 -0.5240 1.7578
H 1.6137 0.0476 1.3058
H 0.0697 1.4898 -1.3980
H 0.6846 1.8085 0.2477
H -3.6774 0.7375 -0.4494
H -2.3634 -0.4471 -0.7162
H -2.5719 0.9435 -1.8368

19
CSCOCS(C)(=O)=O conformer 4, 0.118 eV
C 0.2163 -1.3479 -2.4210
S 1.7262 -1.1751 -1.4526
C 1.0741 -1.6858 0.1462
O 0.1327 -0.7943 0.7080
C 0.7142 0.4007 1.1483
S -0.5771 1.5080 1.6882
C -1.5719 1.6901 0.2432
O -1.3599 0.8574 2.6921
O 0.0757 2.7528 1.9670
H 0.4560 -1.0580 -3.4406
H -0.1251 -2.3807 -2.4131
H -0.5628 -0.6951 -2.0367
H 0.5534 -2.6339 0.0403
H 1.9364 -1.8117 0.8050
H 1.2727 0.9071 0.3575
H 1.3525 0.2604 2.0268
H -1.9728 0.7178 -0.0266
H -2.3716 2.3720 0.5223
H -0.9691 2.1163 -0.5541

**NC(=O)OCCc1ncc(NS(=O)(=O)c2nsc(S(N)(=O)=O)n2)[nH]1**

- 1: H25-N1-C2-O3 6°; N1-C2-O4-C5 176°; C2-O4-C5-C6 -106°; O4-C5-C6-C7 63°; C5-C6-C7-N8 -90°; hydrogen bond N1-H···O22 2.06 Å; hydrogen bond N20-H···O3 1.81 Å | 0.000
- 2: H25-N1-C2-O3 178°; N1-C2-O4-C5 -160°; C2-O4-C5-C6 -146°; O4-C5-C6-C7 85°; C5-C6-C7-N8 111°; hydrogen bond N1-H···O21 2.06 Å; hydrogen bond N20-H···O3 1.89 Å | 0.130
- 3: H25-N1-C2-O3 -16°; N1-C2-O4-C5 -172°; C2-O4-C5-C6 92°; O4-C5-C6-C7 -60°; C5-C6-C7-N8 88°; hydrogen bond N1-H···O22 2.11 Å; hydrogen bond N24-H···O13 2.23 Å | 0.203

**CCCC(=O)/C=C(/O)C(F)(F)F**

- 1: C1-C2-C3-C4 -71°; C2-C3-C4-O5 -10°; C3-C4-C6-C7 -174°; C6-C7-O8-H21 -176°; C6-C7-C9-F10 -68° | 0.000
- 2: C1-C2-C3-C4 -180°; C2-C3-C4-O5 0°; C3-C4-C6-C7 -180°; C6-C7-O8-H21 180°; C6-C7-C9-F10 62° | 0.000
- 3: C1-C2-C3-C4 -61°; C2-C3-C4-O5 116°; C3-C4-C6-C7 161°; C6-C7-O8-H21 173°; C6-C7-C9-F10 -50° | 0.024
- 4: C1-C2-C3-C4 62°; C2-C3-C4-O5 -114°; C3-C4-C6-C7 -165°; C6-C7-O8-H21 -174°; C6-C7-C9-F10 -73° | 0.024
- 5: C1-C2-C3-C4 -178°; C2-C3-C4-O5 -102°; C3-C4-C6-C7 -178°; C6-C7-O8-H21 -179°; C6-C7-C9-F10 62° | 0.033